# Conformers, computed (isolated molecules, atoms numbered as in the SMILES, hydrogens last, machine-learned potential, ±0.1 kcal/mol)

## CS[C@H](O)/C=C/C(=O)NC(C)=O

conformer	shape	ΔE (kcal/mol)
1	C1-S2-C3-O4 65°; S2-C3-O4-H17 47°; S2-C3-C5-C6 110°; C5-C6-C7-O8 -11°; C6-C7-N9-C10 -11°	0.00
2	C1-S2-C3-O4 -63°; S2-C3-O4-H17 -56°; S2-C3-C5-C6 124°; C5-C6-C7-O8 -7°; C6-C7-N9-C10 -6°	0.53
3	C1-S2-C3-O4 64°; S2-C3-O4-H17 48°; S2-C3-C5-C6 -103°; C5-C6-C7-O8 -3°; C6-C7-N9-C10 180°	0.54
4	C1-S2-C3-O4 62°; S2-C3-O4-H17 51°; S2-C3-C5-C6 -31°; C5-C6-C7-O8 153°; C6-C7-N9-C10 176°	1.85
5	C1-S2-C3-O4 65°; S2-C3-O4-H17 48°; S2-C3-C5-C6 -100°; C5-C6-C7-O8 -155°; C6-C7-N9-C10 -175°	1.86

## C=C[C@H]1C[C@H](Br)OC1=O

conformer	shape	ΔE (kcal/mol)
1	C1-C2-C3-C4 15°	0.00
2	C1-C2-C3-C4 118°	0.35
3	C1-C2-C3-C4 -112°	1.15
4	C1-C2-C3-C4 -116°	2.88
5	C1-C2-C3-C4 5°	2.89